Relaxed molecules: computed positions (Å); atoms in the order of the SMILES, hydrogens last

C=C(C)C(=O)/C=C\[C@H](N)O

Bonds of each atom but hydrogen, with their lengths:
C1: C2 1.339, H11 1.080, H12 1.079
C2: C1 1.339, C3 1.496, C4 1.489
C3: C2 1.496, H13 1.089, H14 1.089, H15 1.088
C4: C2 1.489, O5 1.225, C6 1.480
O5: C4 1.225
C6: C4 1.480, C7 1.339, H16 1.081
C7: C6 1.339, C8 1.508, H17 1.085
C8: C7 1.508, N9 1.433, O10 1.422, H18 1.092
N9: C8 1.433, H19 1.010, H20 1.013
O10: C8 1.422, H21 0.967

atom	x (Å)	y (Å)	z (Å)
C1	1.395	1.038	2.314
C2	1.294	-0.133	1.672
C3	2.217	-1.283	1.924
C4	0.278	-0.341	0.604
O5	0.359	-1.337	-0.105
C6	-0.814	0.642	0.425
C7	-1.459	0.828	-0.734
C8	-1.170	0.119	-2.033
N9	-1.730	0.880	-3.110
O10	-1.719	-1.193	-2.009
H11	2.156	1.192	3.065
H12	0.741	1.869	2.099
H13	1.655	-2.182	2.172
H14	2.791	-1.512	1.027
H15	2.902	-1.053	2.737
H16	-1.107	1.224	1.287
H17	-2.265	1.553	-0.764
H18	-0.091	0.055	-2.187
H19	-1.505	0.434	-3.988
H20	-2.740	0.878	-3.031
H21	-1.186	-1.677	-1.364

CS(=O)(=O)CSSCc1ccccc1

Bonds of each atom but hydrogen, with their lengths:
C1: S2 1.763, H15 1.087, H16 1.087, H17 1.087
S2: C1 1.763, O3 1.434, O4 1.436, C5 1.785
O3: S2 1.434
O4: S2 1.436
C5: S2 1.785, S6 1.805, H18 1.090, H19 1.090
S6: C5 1.805, S7 2.025
S7: S6 2.025, C8 1.830
C8: S7 1.830, C9 1.497, H20 1.085, H21 1.093
C9: C8 1.497, C10 1.392, C14 1.397
C10: C9 1.392, C11 1.393, H22 1.082
C11: C10 1.393, C12 1.389, H23 1.081
C12: C11 1.389, C13 1.394, H24 1.081
C13: C12 1.394, C14 1.387, H25 1.080
C14: C9 1.397, C13 1.387, H26 1.083

atom	x (Å)	y (Å)	z (Å)
C1	-2.608	0.950	0.452
S2	-2.717	-0.792	0.703
O3	-4.056	-1.117	1.100
O4	-1.613	-1.191	1.530
C5	-2.488	-1.481	-0.928
S6	-0.978	-0.986	-1.785
S7	0.383	-2.404	-1.298
C8	1.216	-1.776	0.205
C9	1.679	-0.357	0.090
C10	1.141	0.618	0.926
C11	1.563	1.942	0.830
C12	2.524	2.300	-0.107
C13	3.066	1.329	-0.947
C14	2.645	0.011	-0.849
H15	-3.404	1.265	-0.218
H16	-2.747	1.390	1.436
H17	-1.625	1.195	0.057
H18	-3.341	-1.169	-1.530
H19	-2.516	-2.562	-0.789
H20	0.550	-1.908	1.051
H21	2.060	-2.464	0.299
H22	0.394	0.331	1.654
H23	1.144	2.689	1.489
H24	2.855	3.326	-0.182
H25	3.816	1.602	-1.675
H26	3.057	-0.740	-1.511

CC#CC/N=C/[N+](=O)[O-]

Bonds of each atom but hydrogen, with their lengths:
C1: C2 1.460, H10 1.087, H11 1.088, H12 1.088
C2: C1 1.460, C3 1.204
C3: C2 1.204, C4 1.460
C4: C3 1.460, N5 1.463, H13 1.095, H14 1.090
N5: C4 1.463, C6 1.247
C6: N5 1.247, N7 1.484, H15 1.087
N7: C6 1.484, O8 1.226, O9 1.212
O8: N7 1.226
O9: N7 1.212

atom	x (Å)	y (Å)	z (Å)
C1	-2.947	0.418	1.713
C2	-1.553	0.140	1.380
C3	-0.405	-0.098	1.105
C4	0.989	-0.365	0.762
N5	1.095	-0.753	-0.645
C6	1.738	0.022	-1.381
N7	1.890	-0.305	-2.821
O8	2.527	0.529	-3.455
O9	1.403	-1.326	-3.256
H10	-3.452	-0.489	2.037
H11	-3.474	0.813	0.847
H12	-3.009	1.152	2.514
H13	1.606	0.508	0.997
H14	1.357	-1.207	1.348
H15	2.237	0.959	-1.146

C[S@](=O)[C@H](C=O)/C=C\c1ccco1

Bonds of each atom but hydrogen, with their lengths:
C1: S2 1.797, H14 1.088, H15 1.088, H16 1.087
S2: C1 1.797, O3 1.481, C4 1.862
O3: S2 1.481
C4: S2 1.862, C5 1.507, C7 1.485, H17 1.091
C5: C4 1.507, O6 1.209, H18 1.098
O6: C5 1.209
C7: C4 1.485, C8 1.344, H19 1.081
C8: C7 1.344, C9 1.441, H20 1.083
C9: C8 1.441, C10 1.365, O13 1.366
C10: C9 1.365, C11 1.427, H21 1.076
C11: C10 1.427, C12 1.357, H22 1.074
C12: C11 1.357, O13 1.359, H23 1.075
O13: C9 1.366, C12 1.359

atom	x (Å)	y (Å)	z (Å)
C1	0.308	-1.777	-2.459
S2	0.203	-1.817	-0.666
O3	-0.369	-3.134	-0.302
C4	-1.160	-0.564	-0.467
C5	-2.366	-1.086	-1.205
O6	-2.761	-0.616	-2.246
C7	-0.699	0.773	-0.920
C8	0.096	1.613	-0.235
C9	0.667	1.450	1.078
C10	1.468	2.284	1.803
C11	1.746	1.618	3.034
C12	1.094	0.430	2.969
O13	0.430	0.309	1.790
H14	0.603	-0.780	-2.781
H15	-0.642	-2.068	-2.902
H16	1.081	-2.496	-2.719
H17	-1.335	-0.621	0.608
H18	-2.849	-1.964	-0.755
H19	-1.038	1.068	-1.903
H20	0.354	2.556	-0.700
H21	1.814	3.253	1.488
H22	2.347	1.969	3.852
H23	1.006	-0.403	3.642

COc1ccc(/C=C\CBr)cc1

Bonds of each atom but hydrogen, with their lengths:
C1: O2 1.415, H13 1.091, H14 1.084, H15 1.091
O2: C1 1.415, C3 1.357
C3: O2 1.357, C4 1.398, C12 1.392
C4: C3 1.398, C5 1.381, H16 1.080
C5: C4 1.381, C6 1.403, H17 1.082
C6: C5 1.403, C7 1.469, C11 1.393
C7: C6 1.469, C8 1.342, H18 1.084
C8: C7 1.342, C9 1.480, H19 1.083
C9: C8 1.480, Br10 1.969, H20 1.084, H21 1.085
Br10: C9 1.969
C11: C6 1.393, C12 1.394, H22 1.081
C12: C3 1.392, C11 1.394, H23 1.079

atom	x (Å)	y (Å)	z (Å)
C1	-3.094	-2.388	0.787
O2	-2.295	-1.669	1.708
C3	-1.219	-1.013	1.206
C4	-0.442	-0.318	2.137
C5	0.675	0.379	1.720
C6	1.046	0.424	0.368
C7	2.241	1.185	-0.019
C8	2.432	1.907	-1.134
C9	1.419	2.157	-2.184
Br10	1.742	1.047	-3.778
C11	0.274	-0.294	-0.543
C12	-0.852	-1.009	-0.137
H13	-3.513	-1.725	0.028
H14	-3.898	-2.826	1.368
H15	-2.521	-3.179	0.302
H16	-0.733	-0.345	3.177
H17	1.272	0.908	2.451
H18	3.050	1.174	0.703
H19	3.392	2.387	-1.277
H20	0.410	1.920	-1.867
H21	1.469	3.173	-2.562
H22	0.565	-0.333	-1.583
H23	-1.418	-1.560	-0.872

FC(F)(F)c1cccnc1

Bonds of each atom but hydrogen, with their lengths:
F1: C2 1.339
C2: F1 1.339, F3 1.337, F4 1.335, C5 1.499
F3: C2 1.337
F4: C2 1.335
C5: C2 1.499, C6 1.387, C10 1.391
C6: C5 1.387, C7 1.387, H11 1.079
C7: C6 1.387, C8 1.391, H12 1.079
C8: C7 1.391, N9 1.336, H13 1.081
N9: C8 1.336, C10 1.333
C10: C5 1.391, N9 1.333, H14 1.081

atom	x (Å)	y (Å)	z (Å)
F1	0.181	-2.783	0.387
C2	-0.662	-1.923	-0.199
F3	-1.842	-2.052	0.416
F4	-0.820	-2.330	-1.461
C5	-0.151	-0.516	-0.128
C6	-0.554	0.341	0.886
C7	-0.012	1.617	0.914
C8	0.906	1.973	-0.068
N9	1.301	1.155	-1.047
C10	0.775	-0.070	-1.066
H11	-1.275	0.021	1.622
H12	-0.293	2.327	1.677
H13	1.345	2.961	-0.073
H14	1.100	-0.721	-1.866

C=CCN(C)C(=O)CC(C)=O

Bonds of each atom but hydrogen, with their lengths:
C1: C2 1.330, H12 1.082, H13 1.080
C2: C1 1.330, C3 1.504, H14 1.083
C3: C2 1.504, N4 1.450, H15 1.093, H16 1.090
N4: C3 1.450, C5 1.452, C6 1.357
C5: N4 1.452, H17 1.084, H18 1.090, H19 1.090
C6: N4 1.357, O7 1.223, C8 1.524
O7: C6 1.223
C8: C6 1.524, C9 1.521, H20 1.087, H21 1.087
C9: C8 1.521, C10 1.502, O11 1.212
C10: C9 1.502, H22 1.092, H23 1.085, H24 1.090
O11: C9 1.212

atom	x (Å)	y (Å)	z (Å)
C1	-1.880	2.225	-0.506
C2	-1.894	1.127	-1.257
C3	-1.301	-0.196	-0.858
N4	-0.834	-0.247	0.514
C5	-1.823	-0.585	1.522
C6	0.424	0.079	0.903
O7	0.795	0.028	2.067
C8	1.404	0.482	-0.193
C9	2.047	-0.766	-0.778
C10	3.083	-1.437	0.077
O11	1.716	-1.189	-1.865
H12	-1.434	2.228	0.480
H13	-2.317	3.147	-0.860
H14	-2.349	1.151	-2.240
H15	-2.057	-0.977	-0.972
H16	-0.496	-0.466	-1.541
H17	-1.395	-0.408	2.502
H18	-2.709	0.035	1.386
H19	-2.108	-1.634	1.436
H20	2.158	1.088	0.303
H21	0.932	1.051	-0.990
H22	3.985	-0.821	0.081
H23	3.316	-2.419	-0.321
H24	2.736	-1.499	1.108

N#CCNC(=S)Nc1ccccc1

Bonds of each atom but hydrogen, with their lengths:
N1: C2 1.155
C2: N1 1.155, C3 1.465
C3: C2 1.465, N4 1.445, H14 1.089, H15 1.092
N4: C3 1.445, C5 1.351, H16 1.009
C5: N4 1.351, S6 1.663, N7 1.361
S6: C5 1.663
N7: C5 1.361, C8 1.415, H17 1.005
C8: N7 1.415, C9 1.395, C13 1.394
C9: C8 1.395, C10 1.391, H18 1.081
C10: C9 1.391, C11 1.390, H19 1.081
C11: C10 1.390, C12 1.390, H20 1.079
C12: C11 1.390, C13 1.388, H21 1.081
C13: C8 1.394, C12 1.388, H22 1.082

atom	x (Å)	y (Å)	z (Å)
N1	-3.977	1.727	0.968
C2	-3.171	1.174	1.583
C3	-2.130	0.482	2.347
N4	-1.092	0.043	1.442
C5	-0.115	-0.793	1.857
S6	-0.084	-1.461	3.380
N7	0.862	-1.071	0.951
C8	1.004	-0.550	-0.357
C9	-0.035	-0.632	-1.284
C10	0.143	-0.121	-2.565
C11	1.359	0.440	-2.938
C12	2.402	0.492	-2.021
C13	2.225	0.010	-0.731
H14	-2.556	-0.384	2.851
H15	-1.744	1.148	3.121
H16	-0.966	0.553	0.581
H17	1.633	-1.579	1.349
H18	-0.964	-1.111	-1.010
H19	-0.668	-0.181	-3.277
H20	1.494	0.826	-3.937
H21	3.353	0.922	-2.303
H22	3.026	0.068	-0.006